Conformers of C1CC[C@@]23CCS[C@@H]2CC[C@@H]3C1, computed (gas phase, atoms numbered as in the SMILES, hydrogens last, ±0.1 kcal/mol):

| conformer | shape | energy above the lowest (kcal/mol) |
| --- | --- | --- |
| 1 | C5 on C4 axial; C8 on C4 equatorial; C10 on C11 equatorial | 0.00 |
| 2 | differs in other angles | 5.20 |